Computed electron affinities of radicals (gas phase, 298.15 K, machine-learned potential, ±0.02 eV)

radical: anion, electron affinity (eV)
O=CCC=CC(=O)[CH]C1CC1: O=CCC=CC(=O)[CH-]C1CC1, 2.024
O=CCC=CC(=O)[CH]Cl: O=CCC=CC(=O)[CH-]Cl, 2.438
[O]CC=CC(=O)CC=O: O=CCC(=O)C=CC[O-], 2.636
O=C[CH]C=CC(=O)CC1CC1: O=C[CH-]C=CC(=O)CC1CC1, 2.713
O=CCC(=O)C=CC[S]: O=CCC(=O)C=CC[S-], 2.781
O=C[CH]C=CC(=O)CCl: O=C[CH-]C=CC(=O)CCl, 2.861
O=C[CH]C(=O)C=CCCc1ccccc1: O=C[CH-]C(=O)C=CCCc1ccccc1, 2.930
O=C[CH]C(=O)C=CCc1ccccc1: O=C[CH-]C(=O)C=CCc1ccccc1, 2.942
O=C[CH]C(=O)C=CCCl: O=C[CH-]C(=O)C=CCCl, 3.199
O=C[CH]C(=O)C=CCS: O=C[CH-]C(=O)C=CCS, 3.215
O=C[CH]C(=O)C=CCO: O=C[CH-]C(=O)C=CCO, 3.347
O=C[CH]C=CC(=O)CC(=O)O: O=C[CH-]C=CC(=O)CC(=O)O, 3.387
O=CCC=CC(=O)[CH]C(=O)O: O=CCC=CC(=O)[CH-]C(=O)O, 3.508
[O]C(=O)CC(=O)C=CCC=O: O=CCC=CC(=O)CC(=O)[O-], 3.965